# Acidities, calculated (isolated molecules, 298.15 K, ±0.6 kcal/mol)

## C=C(c1nonc1S)S(N)(=O)=O

ion formed: atom; deprotonation enthalpy (kcal/mol)
C=C(c1nonc1[S-])S(N)(=O)=O: S; 311.5
C=C(c1nonc1S)S([NH-])(=O)=O: N; 326.1

## C=CC#CN(C#Cc1cnncn1)c1nnc(Cc2ccc[nH]2)o1

C=CC#CN(C#Cc1cnncn1)c1nnc(Cc2ccc[n-]2)o1: N; 339.5

## C=CC(=C)C1(B(O)O)SCC(C(F)F)C1Cl

C=CC(=C)C1(B([O-])O)SCC(C(F)F)C1Cl: O; 344.5